Distorted molecules: computed positions (Å) and forces (meV/Å, ±9); atoms in the order of the SMILES, hydrogens last

# CC(=O)C/C=C(\C1CC1)N(C)C

Energy above the relaxed shape: 1187 meV

{"atoms": ["C", "C", "O", "C", "C", "C", "C", "C", "C", "N", "C", "C", "H", "H", "H", "H", "H", "H", "H", "H", "H", "H", "H", "H", "H", "H", "H", "H", "H"],
 "positions": [[-2.658, -2.054, 1.345], [-2.28, -1.463, 0.01], [-3.018, -0.707, -0.585], [-0.915, -1.84, -0.536], [0.156, -1.101, 0.227], [0.515, 0.166, -0.058], [-0.154, 0.921, -1.161], [0.168, 0.558, -2.591], [0.729, 1.687, -1.958], [1.56, 0.836, 0.599], [1.211, 2.151, 1.114], [2.297, 0.068, 1.577], [-1.839, -1.951, 2.053], [-2.849, -3.121, 1.216], [-3.552, -1.571, 1.728], [-0.9, -1.583, -1.593], [-0.77, -2.915, -0.426], [0.619, -1.623, 1.052], [-1.191, 1.172, -0.984], [0.916, -0.206, -2.745], [-0.645, 0.562, -3.3], [0.14, 2.769, -2.359], [1.683, 1.964, -1.804], [0.58, 2.077, 2.01], [0.675, 2.72, 0.361], [2.122, 2.688, 1.376], [3.136, 0.667, 1.927], [2.682, -0.843, 1.122], [1.684, -0.208, 2.448]],
 "forces": [[-40.0, 14.0, -34.0], [23.0, -27.0, 42.0], [-3.0, 24.0, -22.0], [-13.0, 12.0, -3.0], [42.0, -68.0, 108.0], [-321.0, -559.0, 150.0], [-390.0, -1946.0, 1943.0], [143.0, -2787.0, -861.0], [-4378.0, 8105.0, -3050.0], [-36.0, -21.0, -27.0], [-5.0, 17.0, -2.0], [-9.0, -24.0, 31.0], [25.0, 2.0, 16.0], [5.0, 1.0, 1.0], [8.0, -8.0, -1.0], [14.0, 0.0, 18.0], [3.0, -10.0, 2.0], [-11.0, -22.0, -2.0], [162.0, 368.0, -44.0], [-340.0, -573.0, 8.0], [180.0, 365.0, -80.0], [1792.0, -2825.0, 1117.0], [3152.0, -76.0, 734.0], [2.0, 9.0, -8.0], [-8.0, 13.0, -8.0], [-5.0, -3.0, 1.0], [-7.0, 1.0, -6.0], [-2.0, 12.0, 0.0], [14.0, 5.0, -21.0]]}

# C[C@](N)(C#N)[C@@H]1CO1

Energy above the relaxed shape: 966 meV

{"atoms": ["C", "C", "N", "C", "N", "C", "C", "O", "H", "H", "H", "H", "H", "H", "H", "H"],
 "positions": [[-0.066, 1.483, -0.874], [0.44, 0.355, -0.041], [0.098, 0.556, 1.485], [1.896, 0.252, -0.089], [3.097, 0.119, -0.253], [-0.174, -0.991, -0.416], [-1.404, -1.493, 0.107], [-0.149, -2.078, 0.578], [-1.204, 1.496, -0.698], [0.367, 2.452, -0.539], [0.031, 1.21, -2.01], [0.603, 1.407, 1.734], [0.295, -0.193, 2.047], [0.118, -1.369, -1.407], [-1.933, -0.955, 0.873], [-2.025, -2.191, -0.41]],
 "forces": [[-2343.0, -38.0, -1358.0], [-197.0, -1419.0, 3588.0], [-808.0, 3461.0, -4110.0], [6022.0, -934.0, -1537.0], [-5586.0, 720.0, 952.0], [1112.0, -852.0, -854.0], [-458.0, -539.0, 1373.0], [-306.0, 1424.0, -834.0], [1649.0, 269.0, -179.0], [-223.0, -696.0, -730.0], [307.0, 926.0, 2115.0], [-180.0, -551.0, 430.0], [1081.0, -2268.0, 1265.0], [-10.0, 356.0, 394.0], [38.0, 349.0, 155.0], [-100.0, -205.0, -669.0]]}

# C#CCC(=O)OCC(=O)O

Energy above the relaxed shape: 521 meV

{"atoms": ["C", "C", "C", "C", "O", "O", "C", "C", "O", "O", "H", "H", "H", "H", "H", "H"],
 "positions": [[3.55, -0.809, 0.885], [2.379, -0.931, 1.136], [0.961, -1.064, 1.457], [0.12, 0.007, 0.799], [-0.55, 0.813, 1.382], [0.208, -0.065, -0.544], [-0.627, 0.852, -1.223], [-2.075, 0.427, -1.133], [-2.474, -0.595, -0.653], [-2.972, 1.32, -1.689], [4.583, -0.702, 0.661], [0.801, -0.989, 2.529], [0.595, -2.033, 1.115], [-0.317, 0.838, -2.264], [-0.525, 1.858, -0.824], [-3.77, 1.035, -1.626]],
 "forces": [[-34.0, 3.0, 1.0], [49.0, 4.0, -4.0], [-2.0, 5.0, -37.0], [14.0, -26.0, 90.0], [-5.0, 6.0, -15.0], [-143.0, 35.0, -74.0], [-241.0, 239.0, -168.0], [-1895.0, 19.0, -211.0], [480.0, -103.0, 106.0], [9689.0, 3037.0, -557.0], [-6.0, -5.0, 2.0], [0.0, -1.0, 12.0], [-9.0, 4.0, 5.0], [1.0, 14.0, -8.0], [5.0, 29.0, 4.0], [-7903.0, -3263.0, 854.0]]}

# O[C@H](/C=C\S)c1ccc(F)cc1

Energy above the relaxed shape: 1545 meV

{"atoms": ["O", "C", "C", "C", "S", "C", "C", "C", "C", "F", "C", "C", "H", "H", "H", "H", "H", "H", "H", "H", "H"],
 "positions": [[-0.852, 2.248, -0.42], [-1.036, 0.858, -0.208], [-1.287, 0.8, 1.299], [-2.279, -0.007, 1.82], [-3.26, -1.064, 0.803], [0.346, 0.194, -0.471], [0.313, -1.127, -0.512], [1.545, -1.759, -0.926], [2.706, -1.022, -1.024], [3.853, -1.692, -1.332], [2.71, 0.366, -1.011], [1.462, 1.013, -0.723], [-1.669, 2.703, -0.228], [-1.803, 0.432, -0.702], [-0.623, 1.291, 1.971], [-2.376, -0.087, 2.77], [-4.185, -1.255, 1.759], [-0.476, -1.737, -0.463], [1.621, -2.901, -0.978], [3.663, 0.886, -1.158], [1.521, 2.043, -0.552]],
 "forces": [[-62.0, 404.0, -1269.0], [4363.0, 2444.0, 4345.0], [-2424.0, -2880.0, -296.0], [2480.0, 1737.0, -6737.0], [-179.0, 134.0, 565.0], [-2461.0, 4092.0, -99.0], [5941.0, -1687.0, -2149.0], [-762.0, -1840.0, 1437.0], [37.0, -370.0, -1101.0], [-427.0, 431.0, 265.0], [-995.0, 410.0, 649.0], [2211.0, -2752.0, 30.0], [-232.0, 32.0, 75.0], [-2442.0, -1322.0, -2100.0], [398.0, 478.0, 152.0], [-869.0, -560.0, 6074.0], [0.0, -89.0, -285.0], [-3226.0, -1773.0, 542.0], [-140.0, 1882.0, -70.0], [-587.0, -24.0, 77.0], [-626.0, 1257.0, -103.0]]}